Bond dissociation enthalpy by substituent, calculated (isolated molecules, 298.15 K, ±0.5 kcal/mol):

| substituent | molecule | product | bond dissociation enthalpy (kcal/mol) |
| --- | --- | --- | --- |
| H | O=C(O)CCc1cccs1 | O=C(O)C[CH]c1cccs1 + [H] | 85.3 |
| ethyl | CCC(Cc1cccs1)C(=O)O | CCC([CH]c1cccs1)C(=O)O + [H] | 85.4 |
| mercapto | O=C(O)C(S)Cc1cccs1 | O=C(O)C(S)[CH]c1cccs1 + [H] | 86.0 |
| chloromethyl | O=C(O)C(CCl)Cc1cccs1 | O=C(O)C([CH]c1cccs1)CCl + [H] | 86.3 |
| trifluoromethyl | O=C(O)C(Cc1cccs1)C(F)(F)F | O=C(O)C([CH]c1cccs1)C(F)(F)F + [H] | 87.1 |
| phenoxy | O=C(O)C(Cc1cccs1)Oc1ccccc1 | O=C(O)C([CH]c1cccs1)Oc1ccccc1 + [H] | 87.1 |
| 4-methoxyphenyl | COc1ccc(C(Cc2cccs2)C(=O)O)cc1 | COc1ccc(C([CH]c2cccs2)C(=O)O)cc1 + [H] | 87.8 |

| substituent | molecule | product | bond dissociation enthalpy (kcal/mol) |
| --- | --- | --- | --- |
| fluoro | NCCOCF | [CH2]CN + [O]CF | 85.6 |
| methylthio | CSCOCCN | CSC[O] + [CH2]CN | 86.0 |
| acetyl | CC(=O)COCCN | CC(=O)C[O] + [CH2]CN | 86.3 |
| tert-butyl | CC(C)(C)COCCN | CC(C)(C)C[O] + [CH2]CN | 86.6 |
| cyclopropyl | NCCOCC1CC1 | [CH2]CN + [O]CC1CC1 | 86.6 |
| acetoxy | CC(=O)OCOCCN | CC(=O)OC[O] + [CH2]CN | 86.8 |
| H | COCCN | C[O] + [CH2]CN | 86.9 |
| aminomethyl | NCCOCCN | [CH2]CN + NCC[O] | 87.1 |
| hydroxymethyl | NCCOCCO | [CH2]CN + [O]CCO | 87.2 |
| vinyl | C=CCOCCN | C=CC[O] + [CH2]CN | 87.2 |
| formyl | NCCOCC=O | [CH2]CN + [O]CC=O | 87.3 |
| benzyl | NCCOCCc1ccccc1 | [CH2]CN + [O]CCc1ccccc1 | 87.4 |
| carbamoyl | NCCOCC(N)=O | [CH2]CN + NC(=O)C[O] | 87.6 |
| bromo | NCCOCBr | [CH2]CN + [O]CBr | 87.8 |
| trifluoromethyl | NCCOCC(F)(F)F | [CH2]CN + [O]CC(F)(F)F | 88.2 |
| ethynyl | C#CCOCCN | C#CC[O] + [CH2]CN | 88.3 |
| 2-thienyl | NCCOCc1cccs1 | [CH2]CN + [O]Cc1cccs1 | 88.6 |
| methoxycarbonyl | COC(=O)COCCN | COC(=O)C[O] + [CH2]CN | 89.0 |
| cyano | N#CCOCCN | N#CC[O] + [CH2]CN | 89.9 |
| carboxy | NCCOCC(=O)O | [CH2]CN + [O]CC(=O)O | 90.1 |

| substituent | molecule | product | bond dissociation enthalpy (kcal/mol) |
| --- | --- | --- | --- |
| dimethylamino | Cc1nc(N(C)C)c[nH]1 | CC1=NC(N(C)C)=C[N]1 + [H] | 78.3 |
| methoxy | COc1c[nH]c(C)n1 | COC1=C[N]C(C)=N1 + [H] | 82.1 |
| methylthio | CSc1c[nH]c(C)n1 | CSC1=C[N]C(C)=N1 + [H] | 83.8 |
| hydroxy | Cc1nc(O)c[nH]1 | CC1=NC(O)=C[N]1 + [H] | 84.2 |
| cyclopropyl | Cc1nc(C2CC2)c[nH]1 | CC1=NC(C2CC2)=C[N]1 + [H] | 86.5 |
| phenyl | Cc1nc(-c2ccccc2)c[nH]1 | CC1=NC(c2ccccc2)=C[N]1 + [H] | 88.0 |
| vinyl | C=Cc1c[nH]c(C)n1 | C=CC1=C[N]C(C)=N1 + [H] | 88.4 |
| acetoxy | CC(=O)Oc1c[nH]c(C)n1 | CC(=O)OC1=C[N]C(C)=N1 + [H] | 89.7 |
| chloro | Cc1nc(Cl)c[nH]1 | CC1=NC(Cl)=C[N]1 + [H] | 90.1 |
| isopropyl | Cc1nc(C(C)C)c[nH]1 | CC1=NC(C(C)C)=C[N]1 + [H] | 91.1 |
| hydroxymethyl | Cc1nc(CO)c[nH]1 | CC1=NC(CO)=C[N]1 + [H] | 91.1 |
| benzyl | Cc1nc(Cc2ccccc2)c[nH]1 | CC1=NC(Cc2ccccc2)=C[N]1 + [H] | 91.3 |
| aminomethyl | Cc1nc(CN)c[nH]1 | CC1=NC(CN)=C[N]1 + [H] | 91.4 |
| tert-butyl | Cc1nc(C(C)(C)C)c[nH]1 | CC1=NC(C(C)(C)C)=C[N]1 + [H] | 91.5 |
| H | Cc1ncc[nH]1 | CC1=NC=C[N]1 + [H] | 93.1 |
| acetyl | CC(=O)c1c[nH]c(C)n1 | CC(=O)C1=C[N]C(C)=N1 + [H] | 94.8 |
| methoxycarbonyl | COC(=O)c1c[nH]c(C)n1 | COC(=O)C1=C[N]C(C)=N1 + [H] | 95.5 |
| cyano | Cc1nc(C#N)c[nH]1 | CC1=NC(C#N)=C[N]1 + [H] | 95.7 |
| trifluoromethyl | Cc1nc(C(F)(F)F)c[nH]1 | CC1=NC(C(F)(F)F)=C[N]1 + [H] | 97.4 |
| nitro | Cc1nc([N+](=O)[O-])c[nH]1 | CC1=NC([N+](=O)[O-])=C[N]1 + [H] | 97.4 |